**Computed conformers (isolated molecules, atoms numbered as in the SMILES, hydrogens last, machine-learned potential, ±0.4 kJ/mol)**

C[S@](=O)/C=C\Oc1ccccc1:

conformer: shape | ΔE (kJ/mol)
- 1: C1-S2-C4-C5 -84°; C4-C5-O6-C7 -152°; C5-O6-C7-C8 32° | 0.00
- 2: C1-S2-C4-C5 -112°; C4-C5-O6-C7 -150°; C5-O6-C7-C8 -152° | 0.67
- 3: C1-S2-C4-C5 -73°; C4-C5-O6-C7 160°; C5-O6-C7-C8 150° | 1.53

CO[C@]1(C#N)NCC[C@H](C=O)[C@H]1C=O:

- 1: C1-O2-C3-C4 55°; C8-C9-C10-O11 -90°; C9-C12-C13-O14 -1°; O2 on C3 equatorial; C4 on C3 axial; C10 on C9 equatorial; C13 on C12 equatorial | 0.00
- 2: C1-O2-C3-C4 63°; C8-C9-C10-O11 -84°; C9-C12-C13-O14 -6°; O2 on C3 equatorial; C4 on C3 axial; C10 on C9 equatorial; C13 on C12 equatorial | 1.99
- 3: C1-O2-C3-C4 -176°; C8-C9-C10-O11 -81°; C9-C12-C13-O14 -9°; O2 on C3 equatorial; C4 on C3 axial; C10 on C9 equatorial; C13 on C12 equatorial | 4.41
- 4: C1-O2-C3-C4 -173°; C8-C9-C10-O11 -128°; C9-C12-C13-O14 -151°; O2 on C3 equatorial; C4 on C3 axial; C10 on C9 equatorial; C13 on C12 equatorial | 8.91

CO[C@]1(C#N)NCC[C@H](C=O)[C@@H]1C=O:

- 1: C1-O2-C3-C4 60°; C8-C9-C10-O11 -122°; C9-C12-C13-O14 -57°; O2 on C3 equatorial; C4 on C3 axial; C10 on C9 equatorial; C13 on C12 axial; hydrogen bond N6-H···O14 2.29 Å | 0.00
- 2: C1-O2-C3-C4 63°; C8-C9-C10-O11 16°; C9-C12-C13-O14 20°; O2 on C3 axial; C4 on C3 equatorial; C10 on C9 axial; C13 on C12 equatorial | 4.48
- 3: C1-O2-C3-C4 62°; C8-C9-C10-O11 -172°; C9-C12-C13-O14 12°; O2 on C3 equatorial; C4 on C3 axial; C10 on C9 equatorial; C13 on C12 axial | 6.47
- 4: C1-O2-C3-C4 63°; C8-C9-C10-O11 24°; C9-C12-C13-O14 28°; O2 on C3 equatorial; C4 on C3 axial; C10 on C9 equatorial; C13 on C12 axial | 6.90
- 5: C1-O2-C3-C4 -55°; C8-C9-C10-O11 -170°; C9-C12-C13-O14 14°; O2 on C3 equatorial; C4 on C3 axial; C10 on C9 equatorial; C13 on C12 axial | 7.09

CO[C@]1(C#N)NCC[C@@H](C=O)[C@@H]1C=O:

- 1: C1-O2-C3-C4 60°; C8-C9-C10-O11 83°; C9-C12-C13-O14 8°; O2 on C3 axial; C4 on C3 equatorial; C10 on C9 equatorial; C13 on C12 equatorial | 0.00
- 2: C1-O2-C3-C4 61°; C8-C9-C10-O11 13°; C9-C12-C13-O14 4°; O2 on C3 axial; C4 on C3 equatorial; C10 on C9 equatorial; C13 on C12 equatorial | 6.29
- 3: C1-O2-C3-C4 57°; C8-C9-C10-O11 -14°; C9-C12-C13-O14 -7°; O2 on C3 equatorial; C4 on C3 axial; C10 on C9 axial; C13 on C12 axial | 11.85
- 4: C1-O2-C3-C4 -58°; C8-C9-C10-O11 154°; C9-C12-C13-O14 23°; O2 on C3 equatorial; C4 on C3 axial; C10 on C9 axial; C13 on C12 axial | 14.59

CC(=O)Nc1cccc(CCCc2cnnnc2)c1:

- 1: C1-C2-N4-C5 -162°; C2-N4-C5-C6 167°; C8-C9-C10-C11 -119°; C9-C10-C11-C12 56°; C10-C11-C12-C13 -78° | 0.00
- 2: C1-C2-N4-C5 179°; C2-N4-C5-C6 2°; C8-C9-C10-C11 67°; C9-C10-C11-C12 48°; C10-C11-C12-C13 52° | 10.43
- 3: C1-C2-N4-C5 -179°; C2-N4-C5-C6 -4°; C8-C9-C10-C11 -64°; C9-C10-C11-C12 -51°; C10-C11-C12-C13 -54° | 10.78
- 4: C1-C2-N4-C5 -175°; C2-N4-C5-C6 169°; C8-C9-C10-C11 -124°; C9-C10-C11-C12 55°; C10-C11-C12-C13 58° | 11.95